Computed acidities (gas phase, 298.15 K, ±0.5 kcal/mol)

OCc1cc(Cl)ccn1

| ion formed | atom | deprotonation enthalpy (kcal/mol) |
| --- | --- | --- |
| [O-]Cc1cc(Cl)ccn1 | O | 365.0 |

CNC(=O)C(N)C(C)(C)C

| ion formed | atom | deprotonation enthalpy (kcal/mol) |
| --- | --- | --- |
| C[N-]C(=O)C(N)C(C)(C)C | N | 355.8 |
| CNC(=O)C([NH-])C(C)(C)C | N | 375.8 |
| CNC(=O)[C-](N)C(C)(C)C | C | 378.0 |

C#CN1CCC(C(C)C)CC1=O

| ion formed | atom | deprotonation enthalpy (kcal/mol) |
| --- | --- | --- |
| C#CN1CCC(C(C)C)[CH-]C1=O | C | 364.4 |
| [C-]#CN1CCC(C(C)C)CC1=O | C | 374.6 |

O=CN(CCO)CC(F)(F)F

| ion formed | atom | deprotonation enthalpy (kcal/mol) |
| --- | --- | --- |
| O=CN(CC[O-])CC(F)(F)F | O | 357.0 |

OCCCC(Cl)Cl

| ion formed | atom | deprotonation enthalpy (kcal/mol) |
| --- | --- | --- |
| [O-]CCCC(Cl)Cl | O | 363.2 |